## Calculated geometry and vibrations of C=C[C@H](CC#N)S/C=C\C#N, C8H8N2S (isolated molecules, Å, at the energy minimum)

Vibrational wavenumbers, cm⁻¹: 24, 50, 68, 77, 84, 115, 199, 267, 290, 295, 304, 352, 367, 435, 530, 535, 647, 672, 706, 791, 820, 855, 942, 946, 955, 974, 985, 1014, 1076, 1148, 1204, 1212, 1258, 1316, 1332, 1360, 1374, 1463, 1480, 1612, 1688, 2269, 2302, 3060, 3078, 3111, 3148, 3159, 3183, 3218, 3246
Zero-point energy: 88.1 kcal/mol
Entropy at 298.15 K (vibrations below 60 cm^-1 counted as 60): 465.7 J/(mol K)
Rotational constants (GHz): 2.318, 0.440, 0.381

19
C8H8N2S
C 1.581 0.995 -1.310
C -2.668 1.897 2.433
C -2.555 0.556 1.962
C 0.471 0.140 -0.681
H -0.050 -2.498 -1.153
C 0.657 -2.317 -0.354
H -0.248 -0.136 -1.452
C 2.248 0.267 -2.388
H -1.521 -0.851 0.789
H 2.319 1.263 -0.553
H 1.726 -0.908 0.785
S -0.361 1.249 0.509
N 2.752 -0.326 -3.242
C -1.583 0.179 1.113
H 1.166 1.918 -1.713
H 1.079 -3.178 0.144
H -3.278 -0.162 2.316
C 1.012 -1.079 -0.013
N -2.747 2.991 2.807